## Reaction thermochemistry, calculated (gas phase, 298.15 K, ±2 to 4 kJ/mol)

reaction	type	ΔH (kJ/mol)
CC(=O)OC1CCN(C)C(=O)C1 + chlorine, ClCl → CC(=O)OC1CCN(CCl)C(=O)C1 + hydrogen chloride, Cl	chlorination of a saturated carbon	-128
CC(=O)OC1CCN(C)C(=O)C1 + methane, C → ethane, CC + CN1CCC(OC=O)CC1=O	exchange of groups with methane	43
CC(=O)OC1CCN(C)C(=O)C1 + water, O → acetic acid, CC(=O)O + CN1CCC(O)CC1=O	hydrolysis of the C(=O)-O bond	15
CC(=O)OC1CCN(C)C(=O)C1 + chlorine, ClCl → CC(=O)OC1CC(=O)N(C)C(Cl)C1 + hydrogen chloride, Cl	chlorination of a saturated carbon	-134
CN(C)C1CC(C=O)CO1 + hydrogen peroxide, OO → CN(C)C1CC(C(=O)O)CO1 + water, O	oxidation of the C(=O)-H group with hydrogen peroxide	-376
CN(C)C1CC(C=O)CO1 + water, O → CN(C)C1CC(C(O)O)CO1	hydration of the carbonyl group	-34
CN(C)C1CC(C=O)CO1 + hydrogen, [H][H] → CN(C)C1CC(CO)CO1	hydrogenation of the C=O bond	-73
CN(C)C1CC(C=O)CO1 + hydrogen cyanide, C#N → CN(C)C1CC(C(O)C#N)CO1	addition of hydrogen cyanide to the carbonyl group	-56
CN(C)C1CC(C=O)CO1 + chlorine, ClCl → CN(C)C1OCC(C=O)C1Cl + hydrogen chloride, Cl	chlorination of a saturated carbon	-119
CN(C)C1CC(C=O)CO1 + methanol, CO → COC(O)C1COC(N(C)C)C1	addition of methanol to the carbonyl group	-50
CN(C)C1CC(C=O)CO1 + chlorine, ClCl → CN(C)C1CC(Cl)(C=O)CO1 + hydrogen chloride, Cl	chlorination of a saturated carbon	-123
CN(C)C1CC(C=O)CO1 + hydroxylamine, NO → CN(C)C1CC(C=NO)CO1 + water, O	oxime formation	-49
C#CC1COC(SC)C1 + hydrogen, [H][H] → C=CC1COC(SC)C1	hydrogenation of the C#C bond to C=C	-172
C#CC1COC(SC)C1 + hydrogen peroxide, OO → C#CC1COC(S(C)=O)C1 + water, O	oxidation of the sulfur atom with hydrogen peroxide	-214
C#CC1COC(SC)C1 + chlorine, ClCl → C#CC1COC(SCCl)C1 + hydrogen chloride, Cl	chlorination of a saturated carbon	-115
C#CC1COC(SC)C1 + chlorine, ClCl → C#CC1(Cl)COC(SC)C1 + hydrogen chloride, Cl	chlorination of a saturated carbon	-115
C#CC1COC(SC)C1 + methane, C → acetylene, C#C + CSC1CC(C)CO1	exchange of groups with methane	26
C1CC2CSCC12 + hydrogen, [H][H] → CCC1CCSC1	opening of the four-membered ring with hydrogen	-135
C1CC2CSCC12 + hydrogen, [H][H] → C1CCCSCC1	opening of the four-membered ring with hydrogen	-118
C1CC2CSCC12 + chlorine, ClCl → ClC12CCC1CSC2 + hydrogen chloride, Cl	chlorination of a saturated carbon	-137
C1CC2CSCC12 + chlorine, ClCl → ClC1SCC2CCC21 + hydrogen chloride, Cl	chlorination of a saturated carbon	-128
C1CC2CSCC12 + hydrogen peroxide, OO → O=S1CC2CCC2C1 + water, O	oxidation of the sulfur atom with hydrogen peroxide	-214
CP(C)C=Cc1cccc(Cc2ccccc2)c1 + methane, C → C=CP(C)C + Cc1cccc(Cc2ccccc2)c1	exchange of groups with methane	34
CP(C)C=Cc1cccc(Cc2ccccc2)c1 + bromine, BrBr → CP(C)C(Br)C(Br)c1cccc(Cc2ccccc2)c1	addition of bromine to the C=C bond	-107
CP(C)C=Cc1cccc(Cc2ccccc2)c1 + hydrogen bromide, Br → CP(C)C(Br)Cc1cccc(Cc2ccccc2)c1	addition of hydrogen bromide to the C=C bond	-60
CP(C)C=Cc1cccc(Cc2ccccc2)c1 + hydrogen chloride, Cl → CP(C)CC(Cl)c1cccc(Cc2ccccc2)c1	addition of hydrogen chloride to the C=C bond	-57
CP(C)C=Cc1cccc(Cc2ccccc2)c1 + water, O → CP(C)CC(O)c1cccc(Cc2ccccc2)c1	addition of water to the C=C bond	-32
CP(C)C=Cc1cccc(Cc2ccccc2)c1 + hydrogen bromide, Br → CP(C)CC(Br)c1cccc(Cc2ccccc2)c1	addition of hydrogen bromide to the C=C bond	-62
CP(C)C=Cc1cccc(Cc2ccccc2)c1 + hydrogen, [H][H] → CP(C)CCc1cccc(Cc2ccccc2)c1	hydrogenation of the C=C bond	-112
CP(C)C=Cc1cccc(Cc2ccccc2)c1 + chlorine, ClCl → CP(C)C=Cc1cccc(Cc2cccc(Cl)c2)c1 + hydrogen chloride, Cl	chlorination of the aromatic ring	-123